Isomers, calculated (gas phase, 298.15 K)

C9H9BrO (±0.2 kcal/mol):

isomer: enthalpy above the lowest of these (kcal/mol)
Br/C=C\COc1ccccc1: 0.0
Br/C=C/COc1ccccc1: 0.5

C7H12OS (±0.19 kcal/mol):

COC/C=C/C=C\SC: 0.0
COC/C=C/C=C/SC: 0.2
COC/C=C\C=C/SC: 1.6
COC/C=C\C=C\SC: 1.6

C13H17NO (±0.7 kcal/mol):

CC(=O)N[C@@H]1CCC[C@@H]1c1ccccc1: 0.0
C=C[C@@H](NC(=O)c1ccccc1)C(C)C: 15.1
C=C(C)COC(=N)Cc1ccc(C)cc1: 28.6
C=CCC[C@@H](CC=O)c1ccc(N)cc1: 31.6
c1ccc(O[C@@H]2CCC[C@@H]3N[C@@H]3C2)cc1: 43.9

C11H16ClN9OS2 (±0.3 kcal/mol):

O=C(Nc1nnns1)N[C@@H]1C[C@@H](CN[C@H](Cl)c2cnsn2)CCN1: 0.0
O=C(Nc1nnns1)N[C@@H]1C[C@@H](CN[C@@H](Cl)c2cnsn2)CCN1: 1.6
O=C(Nc1nnns1)N[C@@H]1C[C@H](CN[C@@H](Cl)c2cnsn2)CCN1: 2.0
O=C(Nc1nnns1)N[C@@H]1C[C@H](CN[C@H](Cl)c2cnsn2)CCN1: 3.5

C11H17N3O2S (±0.3 kcal/mol):

CS(=O)(=O)[C@@H]1C[C@H](CNc2ccccn2)CN1: 0.0
CS(=O)(=O)[C@@H]1C[C@@H](CNc2ccccn2)CN1: 2.8

C11H13NO2 (±0.6 kcal/mol):

O=C(O)C/C=N/CCc1ccccc1: 0.0
O=C(O)C/N=C/CCc1ccccc1: 2.6
CO/C(CC=O)=N/Cc1ccccc1: 26.1
CC#CC/N=C(\Cc1ccco1)OC: 72.1
O=[N+]([O-])C/C=C/CCc1ccccc1: 74.7

C10H16ClN5O3S (±0.3 kcal/mol):

CC(C)(C)N[C@@H](OC(=O)[C@H]1OCCS1)n1nnnc1Cl: 0.0
CC(C)(C)N[C@@H](OC(=O)[C@@H]1OCCS1)n1nnnc1Cl: 0.2

C6H13F2O2P (±0.5 kcal/mol):

CP(C)[C@@H](O)[C@@H](O)CC(F)F: 0.0
CO[C@@](O)(CP(C)C)C(F)F: 3.1